Computed electron affinities of radicals (isolated molecules, 298.15 K, ±1.9 kJ/mol):

| radical | anion | electron affinity (kJ/mol) |
| --- | --- | --- |
| [NH]CN1CCC(S)CC1 | [NH-]CN1CCC(S)CC1 | 117 |
| NCN1CCC([S])CC1 | NCN1CCC([S-])CC1 | 217 |
| [NH]CN1CCCCC1 | [NH-]CN1CCCCC1 | 97 |
| [NH]N1CCC(Br)CC1 | [NH-]N1CCC(Br)CC1 | 44 |
| [NH]N1CCC(C=O)CC1 | [NH-]N1CCC(C=O)CC1 | 43 |
| NN1CC[C](C=O)CC1 | NN1CC[C-](C=O)CC1 | 170 |
| [NH]N1CCC(F)CC1 | [NH-]N1CCC(F)CC1 | 35 |
| [NH]N1CCC(O)CC1 | [NH-]N1CCC(O)CC1 | 31 |
| NN1CCC([O])CC1 | NN1CCC([O-])CC1 | 204 |
| [NH]N1CCC(S)CC1 | [NH-]N1CCC(S)CC1 | 34 |
| NN1CCC([S])CC1 | NN1CCC([S-])CC1 | 214 |
| [O]C1CCN(Br)CC1 | [O-]C1CCN(Br)CC1 | 227 |